# Calculated enthalpies of isomers (isolated molecules, 298.15 K)

## C6H11NO4 (±0.02 eV)

isomer	relative enthalpy (eV)
NC[C@H]1CO[C@H](C(=O)OO)C1	2.869
COO[C@H]1C[C@H](C(N)=O)CO1	2.677
COCN(CC(C)=O)C(=O)O	0.000

## C12H15NO (±0.01 eV)

isomer	relative enthalpy (eV)
C=C[C@H](C)O/C=C/c1ccc(N)cc1	0.047
C=C[C@H](C)O/C=C\c1ccc(N)cc1	0.000

## C5H8ClNO (±0.016 eV)

isomer	relative enthalpy (eV)
N[C@H](C=O)/C=C/CCl	0.353
C[C@H]1CC(=O)N(Cl)C1	0.000